Computed positions (pm) and forces (nN, ±0.014), distorted molecules. Atoms in the order of the SMILES, hydrogens last

# CC(=O)[C@@H]1CC[C@@H](CN)C1=O

Energy above the relaxed shape: 86 zJ

atom	x (pm)	y (pm)	z (pm)	Fx (nN)	Fy (nN)	Fz (nN)
C1	-88.9	249.2	-208.1	-0.179	-0.436	1.626
C2	-141.0	182.0	-80.7	-0.583	1.932	1.671
O3	-209.0	242.0	3.8	1.791	-1.792	-2.577
C4	-94.0	38.0	-58.7	-0.111	2.080	-0.206
C5	-170.1	-37.3	45.1	-1.327	-0.860	2.539
C6	-65.4	-133.2	108.6	-1.900	-1.172	0.474
C7	57.3	-51.9	119.0	2.972	2.642	-1.838
C8	192.6	-122.2	126.4	-0.151	-0.635	-0.187
N9	218.5	-199.8	5.8	-5.592	7.922	-3.381
C10	52.0	39.3	-8.5	0.648	-1.420	-0.605
O11	146.3	87.7	-68.2	-1.063	-0.314	1.157
H12	22.0	239.1	-212.0	-1.337	0.249	-0.071
H13	-125.3	351.2	-207.6	0.526	0.294	-0.048
H14	-134.3	198.6	-292.1	0.143	-0.420	-0.603
H15	-95.2	-9.4	-156.4	0.289	-0.444	-0.199
H16	-258.2	-89.7	5.3	0.609	0.165	0.121
H17	-208.8	31.4	125.1	0.667	-0.606	-1.335
H18	-93.8	-174.0	207.6	-0.228	0.373	-0.950
H19	-48.1	-217.5	41.1	0.141	0.086	0.174
H20	56.8	20.4	200.4	-0.648	0.023	0.628
H21	271.4	-49.3	146.8	-0.165	0.128	0.135
H22	188.2	-191.9	209.4	0.156	-0.126	0.398
H23	284.0	-263.4	15.6	6.148	-5.909	1.287
H24	249.8	-133.5	-70.0	-0.806	-1.764	1.788

Bond to hydrogen, length, relaxed length, force on H away from its neighbour:
C1–H12 111.4 108.9 -1.351
C1–H13 108.3 108.6 0.100
C1–H14 108.1 109.1 0.605
C4–H15 108.6 109.4 0.370
C5–H16 110.0 108.7 -0.610
C5–H17 112.3 109.0 -1.551
C6–H18 110.8 108.9 -0.928
C6–H19 109.4 109.1 -0.151
C7–H20 108.9 109.6 0.488
C8–H21 109.3 109.4 -0.008
C8–H22 108.5 109.0 0.379
N9–H23 91.8 101.0 8.616
N9–H24 105.5 101.2 -2.633

# Cl/C=C(\Br)C1CC1

Energy above the relaxed shape: 29 zJ

atom	x (pm)	y (pm)	z (pm)	Fx (nN)	Fy (nN)	Fz (nN)
Cl1	215.4	239.1	-158.9	0.361	0.210	0.205
C2	86.9	144.7	-102.9	-3.156	-2.092	-0.562
C3	66.9	88.8	17.9	3.074	2.893	-0.134
Br4	193.4	131.4	157.1	-0.403	-0.293	-0.417
C5	-43.6	8.0	61.4	1.030	-1.817	-0.799
C6	-107.4	-83.6	-35.5	-2.255	-0.719	-0.265
C7	-19.8	-141.3	71.9	-0.201	-0.323	-0.402
H8	7.0	121.6	-178.0	1.591	0.656	0.936
H9	-102.5	48.2	137.9	-1.309	1.005	1.496
H10	-72.3	-85.0	-137.6	0.048	-0.033	0.108
H11	-216.1	-96.0	-23.9	1.050	-0.011	-0.304
H12	75.9	-179.6	38.1	-0.115	0.224	0.364
H13	-67.9	-195.7	152.6	0.285	0.304	-0.233

Bond to hydrogen, length, relaxed length, force on H away from its neighbour:
C2–H8 112.1 107.8 -1.897
C5–H9 104.6 108.1 2.218
C6–H10 108.0 107.9 -0.086
C6–H11 110.0 107.8 -1.068
C7–H12 108.5 107.9 -0.294
C7–H13 108.6 107.8 -0.452

# O=C(O)[SiH2]CCl

Energy above the relaxed shape: 101 zJ

atom	x (pm)	y (pm)	z (pm)	Fx (nN)	Fy (nN)	Fz (nN)
O1	-87.0	-63.3	170.7	2.725	-4.901	9.088
C2	-122.6	-14.5	75.4	-5.072	6.873	-10.639
O3	-260.2	34.4	54.5	2.855	-1.895	1.745
Si4	-0.8	36.8	-73.0	0.141	-0.736	1.923
C5	165.5	-28.2	-10.2	-0.667	-3.842	-4.173
Cl6	294.7	7.3	-136.5	-0.961	-0.045	0.725
H7	-307.3	9.3	137.4	0.517	0.396	-1.146
H8	5.7	181.2	-83.7	-0.202	0.638	-0.070
H9	-37.2	-26.1	-198.2	-0.214	-0.322	-0.516
H10	163.5	-141.9	-3.1	-0.054	2.340	-0.011
H11	201.5	9.3	78.6	0.933	1.493	3.073

Bond to hydrogen, length, relaxed length, force on H away from its neighbour:
O3–H7 98.6 96.8 -1.311
Si4–H8 144.9 147.1 0.632
Si4–H9 144.8 147.0 0.640
C5–H10 113.9 108.7 -2.335
C5–H11 102.9 108.7 3.523